Isomers, calculated (gas phase, 298.15 K)

C15H15F3OS2 (±1.3 kJ/mol)

isomer: ΔH relative to the lowest isomer listed (kJ/mol)
FC(F)(F)[C@H]1CC[C@H]2CC[C@@H](C#Cc3ccsc3)S[C@H]2O1: 7.0
FC(F)(F)[C@H]1CC[C@H]2CC[C@H](C#Cc3ccsc3)S[C@H]2O1: 10.4
FC(F)(F)[C@H]1CC[C@H]2CC[C@@H](C#Cc3ccsc3)S[C@@H]2O1: 7.8
FC(F)(F)[C@H]1CC[C@H]2CC[C@H](C#Cc3ccsc3)S[C@@H]2O1: 0.0

C5H10BNO4 (±2 kJ/mol)

CC(=O)[C@]1(B(O)O)CO[C@H]1N: 114.8
CC(=O)CC(=N)OCB(O)O: 66.8
NC[C@H]1C(=O)OC[C@H]1B(O)O: 0.0
CC(=O)CN(C=O)CB(O)O: 14.7
O=C1N[C@H](B(O)O)[C@H]1CCO: 66.6

C7H10ClNO3 (±0.9 kJ/mol)

C=C[C@H](CCl)OC/C=C\[N+](=O)[O-]: 5.9
C=C[C@H](CCl)OC/C=C/[N+](=O)[O-]: 0.0

C7H13F3N2O3S (±3 kJ/mol)

NS(=O)(=O)[C@H]1NCCCC[C@@H]1OC(F)(F)F: 0.0
NS(=O)(=O)[C@H]1CC[C@@H](CNO)[C@@H]1C(F)(F)F: 108.0

C9H13NO4 (±3 kJ/mol)

COC(=O)[C@H]1CCN(C(C)=O)C(=O)C1: 45.6
CC(=O)O[C@H]1CCN(C(C)=O)C(=O)C1: 23.7
COC(=O)N1CC[C@H](C(C)=O)CC1=O: 81.5
CC(=O)ON1CC[C@H](C(C)=O)CC1=O: 203.9
CC(=O)O[C@H]1C(=O)NC(=O)[C@@H]1C(C)C: 0.0
COc1cc([N+](=O)[O-])c(C(C)(C)C)o1: 487.0
CC(=O)C[C@H]1C(=O)NC(=O)[C@@H]1CCO: 36.5
COc1oc(N(C)C)cc1OC(C)=O: 285.0

C16H26N2OSi (±1.3 kJ/mol)

C[Si](C)(C)[C@H]1CCCC[C@H]1NC(=O)Nc1ccccc1: 0.0
C[Si](C)(C)[C@H]1CCCC[C@@H]1NC(=O)Nc1ccccc1: 2.8

C9H15NO (±0.9 kJ/mol)

CC(=O)C/C(=C\CN)C1CC1: 0.0
CC(=O)C/C(=C/CN)C1CC1: 7.2

C13H9F3N2 (±3 kJ/mol)

CC#Cc1cc(-c2ccc(C(F)(F)F)cc2)[nH]n1: 160.8
FC(F)(F)c1ccccc1/N=N/c1ccccc1: 106.3
FC(F)(F)c1cccc(/C=N/c2ccccn2)c1: 11.6
C=Cc1nccc(-c2ccc(C(F)(F)F)cc2)n1: 18.9
N#CCc1ccc(-c2ccc(C(F)(F)F)cc2)[nH]1: 0.0